## Bond lengths and angles (computed, isolated molecules, atoms numbered as in the SMILES, hydrogens last)

### CS(=O)(=O)c1n[nH]c(OC(F)(F)F)n1

bond: length (Å)
C1-S2: 1.760
S2=O3: 1.426
S2=O4: 1.428
S2-C5: 1.773
C5:N6: 1.314
N6:N7: 1.356
N7:C8: 1.340
C8-O9: 1.347
O9-C10: 1.376
C10-F11: 1.319
C10-F12: 1.317
C10-F13: 1.316
C8:N14: 1.304
N14:C5: 1.368

angle: value (degrees)
C1-S2-O3: 109.5
C1-S2-O4: 108.4
C1-S2-C5: 101.4
O3-S2-O4: 121.1
O3-S2-C5: 107.5
O4-S2-C5: 107.1
S2-C5-N6: 122.0
S2-C5-N14: 121.7
N6-C5-N14: 116.2
C5-N6-N7: 101.5
N6-N7-C8: 109.3
N7-C8-O9: 118.5
N7-C8-N14: 111.9
O9-C8-N14: 129.6

### CS(=O)(=O)c1n[nH]cc1/N=C(/c1cnc(O)o1)C(F)F

bond: length (Å)
C1-S2: 1.762
S2=O3: 1.438
S2=O4: 1.426
S2-C5: 1.753
C5:N6: 1.330
N6:N7: 1.331
N7:C8: 1.357
C8:C9: 1.377
C9-N10: 1.403
N10=C11: 1.280
C11-C12: 1.443
C12:C13: 1.361
C13:N14: 1.384
N14:C15: 1.294
C15-O16: 1.321
C15:O17: 1.329
C11-C18: 1.521
C18-F19: 1.361
C18-F20: 1.351
C9:C5: 1.416
O17:C12: 1.386

angle: value (degrees)
C1-S2-O3: 107.5
C1-S2-O4: 109.4
C1-S2-C5: 102.4
O3-S2-O4: 120.6
O3-S2-C5: 105.9
O4-S2-C5: 109.5
S2-C5-N6: 122.0
S2-C5-C9: 125.7
N6-C5-C9: 112.2
C5-N6-N7: 103.8
N6-N7-C8: 114.0
N7-C8-C9: 106.0
C8-C9-N10: 128.6
C8-C9-C5: 104.0

### CS(=O)(=O)c1n[nH]cc1/N=C(\c1cnc(O)o1)C(F)F

bond: length (Å)
C1-S2: 1.761
S2=O3: 1.433
S2=O4: 1.433
S2-C5: 1.760
C5:N6: 1.330
N6:N7: 1.333
N7:C8: 1.352
C8:C9: 1.379
C9-N10: 1.396
N10=C11: 1.281
C11-C12: 1.445
C12:C13: 1.359
C13:N14: 1.382
N14:C15: 1.294
C15-O16: 1.319
C15:O17: 1.329
C11-C18: 1.512
C18-F19: 1.357
C18-F20: 1.356
C9:C5: 1.418
O17:C12: 1.386

angle: value (degrees)
C1-S2-O3: 109.3
C1-S2-O4: 108.0
C1-S2-C5: 102.6
O3-S2-O4: 119.5
O3-S2-C5: 106.8
O4-S2-C5: 109.3
S2-C5-N6: 118.9
S2-C5-C9: 129.0
N6-C5-C9: 112.0
C5-N6-N7: 104.2
N6-N7-C8: 113.5
N7-C8-C9: 106.6
C8-C9-N10: 125.2
C8-C9-C5: 103.7

### CS(=O)(=O)c1n[nH]nc1C(F)(F)F

bond: length (Å)
C1-S2: 1.761
S2=O3: 1.428
S2=O4: 1.425
S2-C5: 1.768
C5:N6: 1.332
N6:N7: 1.316
N7:N8: 1.320
N8:C9: 1.328
C9-C10: 1.499
C10-F11: 1.339
C10-F12: 1.328
C10-F13: 1.327
C9:C5: 1.406

angle: value (degrees)
C1-S2-O3: 108.6
C1-S2-O4: 108.7
C1-S2-C5: 102.6
O3-S2-O4: 121.6
O3-S2-C5: 106.1
O4-S2-C5: 107.5
S2-C5-N6: 120.7
S2-C5-C9: 130.9
N6-C5-C9: 108.4
C5-N6-N7: 103.0
N6-N7-N8: 117.2
N7-N8-C9: 103.0
N8-C9-C10: 120.7
N8-C9-C5: 108.5

### CS(=O)(=O)c1nc(B(O)O)nn1C(=O)O

bond: length (Å)
C1-S2: 1.757
S2=O3: 1.425
S2=O4: 1.423
S2-C5: 1.801
C5:N6: 1.308
N6:C7: 1.374
C7-B8: 1.579
B8-O9: 1.352
B8-O10: 1.347
C7:N11: 1.322
N11:N12: 1.356
N12-C13: 1.433
C13=O14: 1.189
C13-O15: 1.320
N12:C5: 1.366

angle: value (degrees)
C1-S2-O3: 110.2
C1-S2-O4: 108.5
C1-S2-C5: 104.2
O3-S2-O4: 121.5
O3-S2-C5: 106.1
O4-S2-C5: 104.8
S2-C5-N6: 121.6
S2-C5-N12: 128.1
N6-C5-N12: 109.7
C5-N6-C7: 104.3
N6-C7-B8: 121.8
N6-C7-N11: 113.0
B8-C7-N11: 125.2
C7-B8-O9: 122.1